# Bond lengths and angles, computed (isolated molecules, atoms numbered as in the SMILES, hydrogens last)

## FC(F)(F)O[C@H](CCc1ccccc1)[C@H]1C[C@@H]2CCCC[C@H]21

{"bond": "F1-C2", "length_angstrom": 1.324}
{"bond": "C2-F3", "length_angstrom": 1.344}
{"bond": "C2-F4", "length_angstrom": 1.344}
{"bond": "C2-O5", "length_angstrom": 1.329}
{"bond": "O5-C6", "length_angstrom": 1.459}
{"bond": "C6-C7", "length_angstrom": 1.530}
{"bond": "C7-C8", "length_angstrom": 1.535}
{"bond": "C8-C9", "length_angstrom": 1.506}
{"bond": "C9:C10", "length_angstrom": 1.396}
{"bond": "C10:C11", "length_angstrom": 1.390}
{"bond": "C11:C12", "length_angstrom": 1.392}
{"bond": "C12:C13", "length_angstrom": 1.390}
{"bond": "C13:C14", "length_angstrom": 1.392}
{"bond": "C6-C15", "length_angstrom": 1.511}
{"bond": "C15-C16", "length_angstrom": 1.561}
{"bond": "C16-C17", "length_angstrom": 1.542}
{"bond": "C17-C18", "length_angstrom": 1.516}
{"bond": "C18-C19", "length_angstrom": 1.552}
{"bond": "C19-C20", "length_angstrom": 1.538}
{"bond": "C20-C21", "length_angstrom": 1.551}
{"bond": "C21-C22", "length_angstrom": 1.518}
{"bond": "C14:C9", "length_angstrom": 1.395}
{"bond": "C22-C15", "length_angstrom": 1.555}
{"bond": "C22-C17", "length_angstrom": 1.526}

{"angle": "F1-C2-F3", "value_degrees": 107.4}
{"angle": "F1-C2-F4", "value_degrees": 108.0}
{"angle": "F1-C2-O5", "value_degrees": 108.6}
{"angle": "F3-C2-F4", "value_degrees": 106.0}
{"angle": "F3-C2-O5", "value_degrees": 113.3}
{"angle": "F4-C2-O5", "value_degrees": 113.3}
{"angle": "C2-O5-C6", "value_degrees": 118.5}
{"angle": "O5-C6-C7", "value_degrees": 111.5}
{"angle": "O5-C6-C15", "value_degrees": 104.2}
{"angle": "C7-C6-C15", "value_degrees": 113.2}
{"angle": "C6-C7-C8", "value_degrees": 114.1}
{"angle": "C7-C8-C9", "value_degrees": 111.9}
{"angle": "C8-C9-C10", "value_degrees": 120.6}
{"angle": "C8-C9-C14", "value_degrees": 120.9}

## COC(=O)/C=N/C(=O)CCCO

{"bond": "C1-O2", "length_angstrom": 1.433}
{"bond": "O2-C3", "length_angstrom": 1.340}
{"bond": "C3=O4", "length_angstrom": 1.199}
{"bond": "C3-C5", "length_angstrom": 1.501}
{"bond": "C5=N6", "length_angstrom": 1.266}
{"bond": "N6-C7", "length_angstrom": 1.406}
{"bond": "C7=O8", "length_angstrom": 1.209}
{"bond": "C7-C9", "length_angstrom": 1.511}
{"bond": "C9-C10", "length_angstrom": 1.522}
{"bond": "C10-C11", "length_angstrom": 1.519}
{"bond": "C11-O12", "length_angstrom": 1.423}

{"angle": "C1-O2-C3", "value_degrees": 114.3}
{"angle": "O2-C3-O4", "value_degrees": 125.0}
{"angle": "O2-C3-C5", "value_degrees": 109.1}
{"angle": "O4-C3-C5", "value_degrees": 125.9}
{"angle": "C3-C5-N6", "value_degrees": 119.1}
{"angle": "C5-N6-C7", "value_degrees": 118.7}
{"angle": "N6-C7-O8", "value_degrees": 121.8}
{"angle": "N6-C7-C9", "value_degrees": 113.9}
{"angle": "O8-C7-C9", "value_degrees": 124.0}
{"angle": "C7-C9-C10", "value_degrees": 111.5}
{"angle": "C9-C10-C11", "value_degrees": 111.7}
{"angle": "C10-C11-O12", "value_degrees": 112.5}

## CC(=O)NC/C=C/N(C)C

{"bond": "C1-C2", "length_angstrom": 1.510}
{"bond": "C2=O3", "length_angstrom": 1.220}
{"bond": "C2-N4", "length_angstrom": 1.357}
{"bond": "N4-C5", "length_angstrom": 1.456}
{"bond": "C5-C6", "length_angstrom": 1.493}
{"bond": "C6=C7", "length_angstrom": 1.343}
{"bond": "C7-N8", "length_angstrom": 1.383}
{"bond": "N8-C9", "length_angstrom": 1.444}
{"bond": "N8-C10", "length_angstrom": 1.450}

{"angle": "C1-C2-O3", "value_degrees": 121.8}
{"angle": "C1-C2-N4", "value_degrees": 115.8}
{"angle": "O3-C2-N4", "value_degrees": 122.4}
{"angle": "C2-N4-C5", "value_degrees": 122.0}
{"angle": "N4-C5-C6", "value_degrees": 111.0}
{"angle": "C5-C6-C7", "value_degrees": 121.4}
{"angle": "C6-C7-N8", "value_degrees": 127.5}
{"angle": "C7-N8-C9", "value_degrees": 116.5}
{"angle": "C7-N8-C10", "value_degrees": 115.3}
{"angle": "C9-N8-C10", "value_degrees": 114.1}